# Heats of reaction, computed (isolated molecules, 298.15 K, machine-learned potential, ±3 kJ/mol)

reaction: heat of reaction (kJ/mol); Gibbs energy of reaction (kJ/mol)
O=CC1CCCC(S)C1 + OO = O=C(O)C1CCCC(S)C1 + O: -370; -364
O=CC1CCCC(S)C1 + O = OC(O)C1CCCC(S)C1: -31; 18
O=CC1CCCC(S)C1 + NO = ON=CC1CCCC(S)C1 + O: -52; -44
O=CC1CCCC(S)C1 + ClCl = O=CC1CC(S)CCC1Cl + Cl: -126; -123
O=CC1CCCC(S)C1 + CN = CN=CC1CCCC(S)C1 + O: -22; -16
O=CC1CCCC(S)C1 + ClCl = O=CC1CCCC(S)(Cl)C1 + Cl: -128; -123
O=CC1CCCC(S)C1 + CO = COC(O)C1CCCC(S)C1: -50; 4
O=CC1CCCC(S)C1 + C = C=O + CC1CCCC(S)C1: 41; 37
O=CC1CCCC([N+](=O)[O-])C1 + 3 [H][H] = NC1CCCC(C=O)C1 + 2 O: -431; -419
O=CC1CCCC([N+](=O)[O-])C1 + NO = O=[N+]([O-])C1CCCC(C=NO)C1 + O: -54; -49
O=CC1CCCC([N+](=O)[O-])C1 + O = O=[N+]([O-])C1CCCC(C(O)O)C1: -32; 15
O=CC1CCCC([N+](=O)[O-])C1 + OO = O=C(O)C1CCCC([N+](=O)[O-])C1 + O: -370; -364
O=CC1CCCC([N+](=O)[O-])C1 + C#N = N#CC(O)C1CCCC([N+](=O)[O-])C1: -57; -11
O=CC1CCCC([N+](=O)[O-])C1 + C = C=O + CC1CCCC([N+](=O)[O-])C1: 38; 33
O=CC1CCCC([N+](=O)[O-])C1 + ClCl = O=CC1CC([N+](=O)[O-])CCC1Cl + Cl: -129; -125
O=CC1CCCC([N+](=O)[O-])C1 + CO = COC(O)C1CCCC([N+](=O)[O-])C1: -51; 1
O=CC1CCCC(c2ccccc2)C1 + CN = CN=CC1CCCC(c2ccccc2)C1 + O: -21; -14
O=CC1CCCC(c2ccccc2)C1 + O = OC(O)C1CCCC(c2ccccc2)C1: -30; 18
O=CC1CCCC(c2ccccc2)C1 + O[N+](=O)[O-] = O=CC1CCCC(c2cccc([N+](=O)[O-])c2)C1 + O: -130; -123
O=CC1CCCC(c2ccccc2)C1 + CO = COC(O)C1CCCC(c2ccccc2)C1: -50; 4
O=CC1CCCC(c2ccccc2)C1 + ClCl = O=CC1CCCC(c2ccc(Cl)cc2)C1 + Cl: -123; -121
O=CC1CCCC(c2ccccc2)C1 + ClCl = O=CC1CCCC(c2ccccc2Cl)C1 + Cl: -123; -118
O=CC1CCCC(c2ccccc2)C1 + ClCl = O=CC1CC(c2ccccc2)CCC1Cl + Cl: -131; -126
O=NOC1CCCC(Cl)C1 = O=NOC1CC=CCC1 + Cl: 66; 19
O=NOC1CCCC(Cl)C1 + ClCl = O=NOC1CC(Cl)CCC1Cl + Cl: -126; -124
O=NOC1CCCC(Cl)C1 + ClCl = O=NOC1CCC(Cl)C(Cl)C1 + Cl: -126; -123
O=NOC1CCCC(Cl)C1 + O = OC1CCCC(Cl)C1 + O=NO: 22; 18
O=NOC1CCCC(Cl)C1 = O=NOC1C=CCCC1 + Cl: 70; 23
O=NOC1CCCC(Cl)C1 + O = O=NOC1CCCC(O)C1 + Cl: 22; 24
O=NOC1CCCCC1 + ClCl = O=NOC1(Cl)CCCCC1 + Cl: -132; -127
O=NOC1CCCCC1 + O = OC1CCCCC1 + O=NO: 24; 20
O=NOC1CCCCC1 + ClCl = O=NOC1CCCCC1Cl + Cl: -129; -126
O=P(O)(O)C1CCCC(C2CC2)C1 + ClCl = O=P(O)(O)C1(Cl)CCCC(C2CC2)C1 + Cl: -122; -115
O=P(O)(O)C1CCCC(C2CC2)C1 + ClCl = O=P(O)(O)C1CCCC(C2CC2Cl)C1 + Cl: -119; -116
O=P(O)(O)C1CCCC(C2CC2)C1 + [H][H] = CCCC1CCCC(P(=O)(O)O)C1: -147; -115
O=P(O)(O)C1CCCC(C2CC2)C1 + [H][H] = CC(C)C1CCCC(P(=O)(O)O)C1: -148; -114
O=P(O)(O)OC1CCCC(F)C1 + O = O=P(O)(O)O + OC1CCCC(F)C1: 18; 9
O=P(O)(O)OC1CCCC(F)C1 + ClCl = O=P(O)(O)OC1CCCC(F)(Cl)C1 + Cl: -130; -131
O=P(O)(O)OC1CCCC(F)C1 + ClCl = O=P(O)(O)OC1(Cl)CCCC(F)C1 + Cl: -123; -122
O=P(O)(O)OC1CCCCC1 + ClCl = O=P(O)(O)OC1CCC(Cl)CC1 + Cl: -135; -131
O=P(O)(O)OC1CCCCC1 + O = O=P(O)(O)O + OC1CCCCC1: 16; 11
O=P(O)(O)OC1CCCCC1 + ClCl = O=P(O)(O)OC1CCCCC1Cl + Cl: -132; -128
O=S(=O)(O)OC1CCCC(c2ccccc2)C1 + ClCl = O=S(=O)(O)OC1CCC(Cl)C(c2ccccc2)C1 + Cl: -129; -126
O=S(=O)(O)OC1CCCC(c2ccccc2)C1 + O[N+](=O)[O-] = O=[N+]([O-])c1cccc(C2CCCC(OS(=O)(=O)O)C2)c1 + O: -128; -120
O=S(=O)(O)OC1CCCC(c2ccccc2)C1 + ClCl = O=S(=O)(O)OC1CCCC(c2ccccc2Cl)C1 + Cl: -126; -120
O=S(=O)(O)OC1CCCC(c2ccccc2)C1 + ClCl = O=S(=O)(O)OC1CC(c2ccccc2)CCC1Cl + Cl: -129; -126
O=S(=O)(O)OC1CCCC(c2ccccc2)C1 + ClCl = O=S(=O)(O)OC1CCCC(c2ccc(Cl)cc2)C1 + Cl: -123; -119
O=S(=O)(O)OC1CCCC(c2ccccc2)C1 + O = O=S(=O)(O)O + OC1CCCC(c2ccccc2)C1: 26; 19
O=S(=O)(O)OC1CCCC(c2ccccc2)C1 + O[N+](=O)[O-] = O=[N+]([O-])c1ccccc1C1CCCC(OS(=O)(=O)O)C1 + O: -112; -103
O=[N+]([O-])C1CCCC(C(F)(F)F)C1 + ClCl = O=[N+]([O-])C1CC(C(F)(F)F)CCC1Cl + Cl: -122; -120
O=[N+]([O-])C1CCCC(C(F)(F)F)C1 + 3 [H][H] = NC1CCCC(C(F)(F)F)C1 + 2 O: -435; -422
O=[N+]([O-])C1CCCC(C(F)(F)F)C1 + C = CC1CCCC([N+](=O)[O-])C1 + FC(F)F: 34; 25
O=[N+]([O-])C1CCCC(C(F)(F)F)C1 + ClCl = O=[N+]([O-])C1CCC(Cl)C(C(F)(F)F)C1 + Cl: -113; -111
O=[N+]([O-])C1CCCC(C2CC2)C1 + [H][H] = CC(C)C1CCCC([N+](=O)[O-])C1: -149; -115
O=[N+]([O-])C1CCCC(C2CC2)C1 + 3 [H][H] = NC1CCCC(C2CC2)C1 + 2 O: -427; -413
O=[N+]([O-])C1CCCC(C2CC2)C1 + [H][H] = CCCC1CCCC([N+](=O)[O-])C1: -148; -116
O=[N+]([O-])C1CCCC(C2CC2)C1 + ClCl = O=[N+]([O-])C1CCCC(Cl)(C2CC2)C1 + Cl: -135; -130
O=[N+]([O-])C1CCCC(C2CC2)C1 + ClCl = O=[N+]([O-])C1CC(Cl)CC(C2CC2)C1 + Cl: -128; -125
O=[N+]([O-])C1CCCC(CO)C1 = C=C1CCCC([N+](=O)[O-])C1 + O: 30; -16
O=[N+]([O-])C1CCCC(CO)C1 + ClCl = O=[N+]([O-])C1CC(Cl)CC(CO)C1 + Cl: -127; -125
O=[N+]([O-])C1CCCC(CO)C1 = O=CC1CCCC([N+](=O)[O-])C1 + [H][H]: 74; 39
O=[N+]([O-])C1CCCC(CO)C1 + C = CC1CCCC([N+](=O)[O-])C1 + CO: 22; 14
O=[N+]([O-])C1CCCC(CO)C1 + 3 [H][H] = NC1CCCC(CO)C1 + 2 O: -428; -408
O=[N+]([O-])C1CCCC(CO)C1 + ClCl = O=[N+]([O-])C1CCCC(CO)C1Cl + Cl: -125; -122